**Bond dissociation enthalpies (calculated, isolated molecules, 298.15 K, from a machine-learned potential, ±0.02 eV)**

COCC(CC=O)CCCO:

bond,radicals formed,bond dissociation enthalpy (eV)
C-O,[CH3] + [O]CC(CC=O)CCCO,3.563
C-O,C[O] + [CH2]C(CC=O)CCCO,3.732
C-C,[CH2]OC + O=CC[CH]CCCO,3.551
C-C,COC[CH]CCCO + [CH2]C=O,3.439
C-C,[CH2]C(CCCO)COC + [CH]=O,3.618
C-C,COC[CH]CC=O + [CH2]CCO,3.806
C-C,[CH2]C(CC=O)COC + [CH2]CO,3.833
C-C,[CH2]CC(CC=O)COC + [CH2]O,3.741
C-O,[CH2]CCC(CC=O)COC + [OH],4.040
C-H,[CH2]OCC(CC=O)CCCO + [H],4.179
C-H,CO[CH]C(CC=O)CCCO + [H],4.114
C-H,COC[C](CC=O)CCCO + [H],4.067
C-H,COCC([CH]C=O)CCCO + [H],3.899
C-H,COCC(C[C]=O)CCCO + [H],3.838
C-H,COCC([CH]CCO)CC=O + [H],4.127
C-H,COCC(C[CH]CO)CC=O + [H],4.222
C-H,COCC(CC=O)CC[CH]O + [H],4.057
O-H,COCC(CC=O)CCC[O] + [H],4.564

CP(C)CC=[N+]=[N-]:

bond,radicals formed,bond dissociation enthalpy (eV)
C-P,[CH3] + C[P]CC=[N+]=[N-],3.232
C-P,C[P]C + [CH2]C=[N+]=[N-],2.393
C-C,[CH2]P(C)C + [CH]=[N+]=[N-],3.527
C-H,[CH2]P(C)CC=[N+]=[N-] + [H],4.217
C-H,CP(C)[CH]C=[N+]=[N-] + [H],3.504
C-H,CP(C)C[C]=[N+]=[N-] + [H],4.071

OCc1noc(F)n1:

bond,radicals formed,bond dissociation enthalpy (eV)
C-O,[OH] + [CH2]c1noc(F)n1,3.632
C-C,[CH2]O + Fc1n[c]no1,4.690
C-F,OCc1n[c]on1 + [F],5.668
O-H,[O]Cc1noc(F)n1 + [H],4.665
C-H,O[CH]c1noc(F)n1 + [H],3.613

CCc1ccc(OC)c(C(=O)O)c1:

bond,radicals formed,bond dissociation enthalpy (eV)
C-C,[CH3] + [CH2]c1ccc(OC)c(C(=O)O)c1,3.385
C-C,[CH2]C + COc1cc[c]cc1C(=O)O,4.492
C-O,CCc1cc[c]c(C(=O)O)c1 + C[O],4.359
C-O,CCc1ccc([O])c(C(=O)O)c1 + [CH3],2.606
C-C,CCc1c[c]c(OC)cc1 + O=[C]O,4.538
C-O,CCc1ccc(OC)c([C]=O)c1 + [OH],4.712
C-H,[CH2]Cc1ccc(OC)c(C(=O)O)c1 + [H],4.413
C-H,C[CH]c1ccc(OC)c(C(=O)O)c1 + [H],3.806
C-H,CCc1[c]cc(OC)c(C(=O)O)c1 + [H],4.886
C-H,CCc1c[c]c(OC)c(C(=O)O)c1 + [H],4.873
C-H,[CH2]Oc1ccc(CC)cc1C(=O)O + [H],4.286
O-H,CCc1ccc(OC)c(C([O])=O)c1 + [H],4.721
C-H,CCc1[c]c(C(=O)O)c(OC)cc1 + [H],4.979

NC(=O)N1CCC(Cl)CC1=O:

bond,radicals formed,bond dissociation enthalpy (eV)
C-N,[NH2] + O=[C]N1CCC(Cl)CC1=O,4.493
C-N,N[C]=O + O=C1CC(Cl)CC[N]1,4.345
C-Cl,NC(=O)N1CC[CH]CC1=O + [Cl],3.575
N-H,[NH]C(=O)N1CCC(Cl)CC1=O + [H],4.935
C-H,NC(=O)N1[CH]CC(Cl)CC1=O + [H],4.082
C-H,NC(=O)N1C[CH]C(Cl)CC1=O + [H],4.275
C-H,NC(=O)N1CC[C](Cl)CC1=O + [H],4.151
C-H,NC(=O)N1CCC(Cl)[CH]C1=O + [H],4.035

OCCPCCF:

bond,radicals formed,bond dissociation enthalpy (eV)
C-O,[OH] + [CH2]CPCCF,4.029
C-C,[CH2]O + [CH2]PCCF,3.515
C-P,[CH2]CO + FCC[PH],3.133
C-P,OCC[PH] + [CH2]CF,3.156
C-C,[CH2]PCCO + [CH2]F,3.756
C-F,[CH2]CPCCO + [F],4.818
O-H,[O]CCPCCF + [H],4.569
C-H,O[CH]CPCCF + [H],3.964
C-H,OC[CH]PCCF + [H],4.121
P-H,OCC[P]CCF + [H],3.516
C-H,OCCP[CH]CF + [H],4.120
C-H,OCCPC[CH]F + [H],4.261

OCC1C2C(Cl)C12:

bond,radicals formed,bond dissociation enthalpy (eV)
C-O,[OH] + [CH2]C1C2C(Cl)C12,4.035
C-C,[CH2]O + ClC1C2[CH]C12,3.869
C-Cl,OCC1C2[CH]C21 + [Cl],3.762
O-H,[O]CC1C2C(Cl)C12 + [H],4.538
C-H,O[CH]C1C2C(Cl)C12 + [H],4.013
C-H,OC[C]1C2C(Cl)C12 + [H],4.412
C-H,OCC1[C]2C(Cl)C21 + [H],4.863
C-H,OCC1C2[C](Cl)C12 + [H],4.324

Cc1ccc(C2C(=O)NC(=O)C2O)cc1:

bond,radicals formed,bond dissociation enthalpy (eV)
C-C,[CH3] + O=C1NC(=O)C(c2cc[c]cc2)C1O,4.495
C-C,Cc1cc[c]cc1 + O=C1[CH]C(O)C(=O)N1,4.310
C-O,Cc1ccc(C2[CH]C(=O)NC2=O)cc1 + [OH],3.854
C-H,[CH2]c1ccc(C2C(=O)NC(=O)C2O)cc1 + [H],3.888
C-H,Cc1[c]cc(C2C(=O)NC(=O)C2O)cc1 + [H],4.888
C-H,Cc1c[c]c(C2C(=O)NC(=O)C2O)cc1 + [H],4.867
C-H,Cc1ccc([C]2C(=O)NC(=O)C2O)cc1 + [H],3.555
N-H,Cc1ccc(C2C(=O)[N]C(=O)C2O)cc1 + [H],5.070
C-H,Cc1ccc(C2[C](O)C(=O)NC2=O)cc1 + [H],3.653
O-H,Cc1ccc(C2C(=O)NC(=O)C2[O])cc1 + [H],4.719